Isomers of C6H10O (calculated, gas phase, 298.15 K, ±0.7 kJ/mol):

isomer                 enthalpy above the lowest of these (kJ/mol)
C1CO[C@@H]2C[C@@H]2C1  0
C1CO[C@@H]2C[C@H]2C1   142